Conformers, calculated (isolated molecules, atoms numbered as in the SMILES, hydrogens last, ±0.4 kJ/mol):

**CN[C@H]1C[C@@H](C(=O)N[C@H]2CCCOC2)CC[C@H]1CNc1cnno1**

conformer	shape	relative energy (kJ/mol)
1	C1-N2-C3-C4 65°; C4-C5-C6-O7 73°; C5-C6-N8-C9 179°; C6-N8-C9-C10 84°; C16-C17-C18-N19 -175°; N2 on C3 equatorial; C6 on C5 equatorial; C18 on C17 axial; N8 on C9 axial; hydrogen bond N19-H···N2 2.04 Å	0.00
2	C1-N2-C3-C4 67°; C4-C5-C6-O7 -128°; C5-C6-N8-C9 179°; C6-N8-C9-C10 72°; C16-C17-C18-N19 88°; N2 on C3 equatorial; C6 on C5 equatorial; C18 on C17 axial; N8 on C9 axial	1.02
3	C1-N2-C3-C4 67°; C4-C5-C6-O7 -125°; C5-C6-N8-C9 -178°; C6-N8-C9-C10 70°; C16-C17-C18-N19 87°; N2 on C3 equatorial; C6 on C5 equatorial; C18 on C17 axial; N8 on C9 axial	1.03
4	C1-N2-C3-C4 179°; C4-C5-C6-O7 68°; C5-C6-N8-C9 -179°; C6-N8-C9-C10 81°; C16-C17-C18-N19 -52°; N2 on C3 equatorial; C6 on C5 equatorial; C18 on C17 axial; N8 on C9 axial	6.69
5	C1-N2-C3-C4 172°; C4-C5-C6-O7 66°; C5-C6-N8-C9 173°; C6-N8-C9-C10 153°; C16-C17-C18-N19 -158°; N2 on C3 equatorial; C6 on C5 equatorial; C18 on C17 axial; N8 on C9 axial	15.86

**NCNC(=O)[C@H](N)CF**

conformer	shape	relative energy (kJ/mol)
1	H10-N1-C2-N3 58°; N1-C2-N3-C4 69°; C2-N3-C4-O5 1°; N3-C4-C6-N7 -9°; C4-C6-N7-H16 -88°	0.00
2	H10-N1-C2-N3 -58°; N1-C2-N3-C4 -70°; C2-N3-C4-O5 2°; N3-C4-C6-N7 -20°; C4-C6-N7-H16 167°	0.84
3	H10-N1-C2-N3 -58°; N1-C2-N3-C4 -70°; C2-N3-C4-O5 0°; N3-C4-C6-N7 163°; C4-C6-N7-H16 17°; hydrogen bond N7-H···O5 2.10 Å	5.92
4	H10-N1-C2-N3 -74°; N1-C2-N3-C4 72°; C2-N3-C4-O5 8°; N3-C4-C6-N7 -14°; C4-C6-N7-H16 168°	6.42
5	H10-N1-C2-N3 -173°; N1-C2-N3-C4 -79°; C2-N3-C4-O5 -7°; N3-C4-C6-N7 -18°; C4-C6-N7-H16 156°	7.15

**C=CC(=C)/C=C/[SiH3]**

conformer	shape	relative energy (kJ/mol)
1	C1-C2-C3-C4 -42°; C2-C3-C5-C6 -7°	0.00
2	C1-C2-C3-C4 175°; C2-C3-C5-C6 142°	0.93
3	C1-C2-C3-C4 155°; C2-C3-C5-C6 -24°	3.43
4	C1-C2-C3-C4 -36°; C2-C3-C5-C6 -149°	10.85

**OCC[C@H]1CCC[C@H]2CCC[C@H]2C1**

conformer	shape	relative energy (kJ/mol)
1	H14-O1-C2-C3 60°; O1-C2-C3-C4 55°; C2-C3-C4-C5 60°	0.00
2	H14-O1-C2-C3 175°; O1-C2-C3-C4 69°; C2-C3-C4-C5 -73°	5.27
3	H14-O1-C2-C3 -62°; O1-C2-C3-C4 -61°; C2-C3-C4-C5 167°	5.35
4	H14-O1-C2-C3 -178°; O1-C2-C3-C4 -59°; C2-C3-C4-C5 167°	5.45
5	H14-O1-C2-C3 58°; O1-C2-C3-C4 -179°; C2-C3-C4-C5 171°	6.16

**OCC[C@H]1CCC[C@@H]2CCC[C@H]2C1**

conformer	shape	relative energy (kJ/mol)
1	H14-O1-C2-C3 -179°; O1-C2-C3-C4 -56°; C2-C3-C4-C5 177°	0.00
2	H14-O1-C2-C3 62°; O1-C2-C3-C4 60°; C2-C3-C4-C5 71°	0.51
3	H14-O1-C2-C3 178°; O1-C2-C3-C4 59°; C2-C3-C4-C5 67°	0.93
4	H14-O1-C2-C3 -62°; O1-C2-C3-C4 -170°; C2-C3-C4-C5 174°	1.87
5	H14-O1-C2-C3 59°; O1-C2-C3-C4 176°; C2-C3-C4-C5 72°	2.54

**OCC[C@H]1CCC[C@@H]2CCC[C@@H]2C1**

conformer	shape	relative energy (kJ/mol)
1	H14-O1-C2-C3 61°; O1-C2-C3-C4 56°; C2-C3-C4-C5 60°	0.00
2	H14-O1-C2-C3 178°; O1-C2-C3-C4 173°; C2-C3-C4-C5 61°	0.46
3	H14-O1-C2-C3 -63°; O1-C2-C3-C4 -63°; C2-C3-C4-C5 161°	4.51
4	H14-O1-C2-C3 176°; O1-C2-C3-C4 171°; C2-C3-C4-C5 58°	6.46
5	H14-O1-C2-C3 60°; O1-C2-C3-C4 172°; C2-C3-C4-C5 60°	7.20